Bonds broken and formed (computed, isolated molecules, 298.15 K, bond dissociation enthalpies in kcal/mol, ±0.5 kcal/mol)

CC(C)CC(CO)C(N)=O + water, O -> NC(=O)O + CC(C)CCCO; broken C-C in CC(C)CC(CO)C(N)=O 88.6, O-H in water, O 118.6; formed C-O in NC(=O)O 109.2, C-H in CC(C)CCCO 98.8; ΔH 207.2 - 208.0 = -0.8 kcal/mol

CC(C)CC(CO)c1ccc(F)cc1 + chloromethane, CCl -> CC(C)CC(C)CO + Fc1ccc(Cl)cc1; broken C-C in CC(C)CC(CO)c1ccc(F)cc1 102.7, C-Cl in chloromethane, CCl 83.6; formed C-C in CC(C)CC(C)CO 88.3, C-Cl in Fc1ccc(Cl)cc1 97.0; ΔH 186.3 - 185.3 = 1.0 kcal/mol

CC(C=O)CO + chloromethane, CCl -> CC(C)(C=O)CO + hydrogen chloride, Cl; broken C-H in CC(C=O)CO 88.1, C-Cl in chloromethane, CCl 83.6; formed C-C in CC(C)(C=O)CO 79.1, H-Cl in hydrogen chloride, Cl 103.0; ΔH 171.7 - 182.1 = -10.4 kcal/mol

CC(CO)B(O)O + chloromethane, CCl -> ethanol, CCO + CC(Cl)B(O)O; broken C-C in CC(CO)B(O)O 81.7, C-Cl in chloromethane, CCl 83.6; formed C-C in ethanol, CCO 87.0, C-Cl in CC(Cl)B(O)O 79.7; ΔH 165.3 - 166.7 = -1.4 kcal/mol

CC(CO)C(F)(F)F + chlorine, ClCl -> CC(Cl)(CO)C(F)(F)F + hydrogen chloride, Cl; broken C-H in CC(CO)C(F)(F)F 99.9, Cl-Cl in chlorine, ClCl 57.8; formed C-Cl in CC(Cl)(CO)C(F)(F)F 82.8, H-Cl in hydrogen chloride, Cl 103.0; ΔH 157.7 - 185.8 = -28.1 kcal/mol

CC(CO)C(F)F + water, O -> CC(C(O)O)C(F)F + hydrogen, [H][H]; broken C-H in CC(CO)C(F)F 95.5, O-H in water, O 118.6; formed C-O in CC(C(O)O)C(F)F 100.2, H-H in hydrogen, [H][H] 104.1; ΔH 214.1 - 204.3 = 9.8 kcal/mol

CC(CO)C(N)=O + hydrogen peroxide, OO -> water, O + CC(O)(CO)C(N)=O; broken H-C in CC(CO)C(N)=O 93.2, O-O in hydrogen peroxide, OO 50.1; formed H-O in water, O 118.6, C-O in CC(O)(CO)C(N)=O 94.4; ΔH 143.3 - 213.0 = -69.7 kcal/mol